# Bonds broken and formed (calculated, isolated molecules, 298.15 K, bond dissociation enthalpies in kJ/mol, machine-learned potential, ±2 kJ/mol)

CC(C)(O)CC#N + F -> CF + CC(O)CC#N; broken C-C in CC(C)(O)CC#N 367.4, F-H in F 570.3; formed C-F in CF 461.5, C-H in CC(O)CC#N 398.6; ΔH 937.7 - 860.1 = 77.6 kJ/mol

CC(C)(S)CC(=O)O + Cl -> O=C(O)CCl + CC(C)S; broken C-C in CC(C)(S)CC(=O)O 332.2, Cl-H in Cl 431.1; formed C-Cl in O=C(O)CCl 317.5, C-H in CC(C)S 388.2; ΔH 763.3 - 705.7 = 57.6 kJ/mol